One bond to hydrogen stretched or pressed, calculated positions (Å) and forces (meV/Å, ±9). Atoms in the order of the SMILES, hydrogens last

| molecule | bond | relaxed length (Å) | length (Å) | force on H, away from its neighbour (meV/Å) | energy above the relaxed shape (meV) |
| --- | --- | --- | --- | --- | --- |
| NC/C=C/CO[N+](=O)[O-] | C4–H15 | 1.082 | 0.952 | 6658 | 381 |
| C=CCSSCCC#N | C6–H16 | 1.087 | 1.304 | -3918 | 523 |

# NC/C=C/CO[N+](=O)[O-]

atom x y z Fx Fy Fz
N1 -1.411 -2.217 -0.240 1 0 -51
C2 -1.864 -0.880 -0.598 -3 20 -13
C3 -0.745 0.112 -0.624 -22 121 -12
C4 0.542 -0.185 -0.450 -1841 6057 -1015
C5 1.615 0.846 -0.512 -57 74 -32
O6 2.319 0.970 0.750 -12 6 7
N7 1.605 1.689 1.719 40 -35 29
O8 0.606 2.268 1.371 -16 18 -4
O9 2.116 1.638 2.802 -16 9 -11
H10 -2.164 -2.881 -0.354 10 3 2
H11 -1.143 -2.246 0.733 20 3 53
H12 -2.306 -0.928 -1.596 2 2 11
H13 -2.647 -0.488 0.063 1 3 -3
H14 -1.031 1.145 -0.790 -27 7 -7
H15 0.809 -1.087 -0.301 1896 -6295 1054
H16 1.237 1.818 -0.815 13 10 2
H17 2.423 0.547 -1.175 12 -3 -8

# C=CCSSCCC#N

atom x y z Fx Fy Fz
C1 -2.136 0.611 1.532 -4 -5 0
C2 -1.657 1.620 0.805 -11 5 5
C3 -0.227 1.726 0.411 2 -23 -12
S4 0.009 1.517 -1.395 -19 1 1
S5 -0.621 -0.385 -1.727 147 -23 -44
C6 0.931 -1.324 -1.749 1807 1162 -2690
C7 1.760 -1.216 -0.474 123 35 -155
C8 1.040 -1.679 0.713 -2 19 -89
N9 0.465 -2.033 1.651 -23 -18 45
H10 -1.493 -0.184 1.885 5 -1 4
H11 -3.185 0.556 1.784 -1 2 1
H12 -2.319 2.395 0.438 -2 6 -2
H13 0.384 1.004 0.947 10 -5 6
H14 0.171 2.727 0.591 4 17 5
H15 0.619 -2.354 -1.924 95 38 -147
H16 1.654 -0.932 -2.761 -2109 -1244 3060
H17 2.674 -1.802 -0.576 -27 23 3
H18 2.051 -0.177 -0.319 5 10 8